Proton affinities, calculated (gas phase, 298.15 K, ±1.9 kJ/mol)

CC(=O)NCNCCl

ion formed	atom	proton affinity (kJ/mol)
CC(=O)NC[NH2+]CCl	N	899
CC(=[OH+])NCNCCl	O	897

CC(=O)NCNCO

ion formed	atom	proton affinity (kJ/mol)
CC(=O)NC[NH2+]CO	N	927
CC(=[OH+])NCNCO	O	921